# Calculated proton affinities (isolated molecules, 298.15 K, ±0.02 eV)

## CC(=O)C(N)CCN

| ion formed | atom | proton affinity (eV) |
| --- | --- | --- |
| CC(=O)C([NH3+])CCN | N | 10.192 |
| CC(=O)C(N)CC[NH3+] | N | 10.131 |

## CC(=O)C(N)CS

| ion formed | atom | proton affinity (eV) |
| --- | --- | --- |
| CC(=O)C([NH3+])CS | N | 9.520 |